**Conformers, computed (isolated molecules, atoms numbered as in the SMILES, hydrogens last, ±0.1 kcal/mol)**

COc1ccc(CO[SiH2]O)cc1

conformer  shape                                                                                           relative energy (kcal/mol)
1          C1-O2-C3-C4 -180°; C5-C6-C7-O8 73°; C6-C7-O8-Si9 95°; C7-O8-Si9-O10 -56°; O8-Si9-O10-H22 -53°   0.00
2          C1-O2-C3-C4 -1°; C5-C6-C7-O8 74°; C6-C7-O8-Si9 92°; C7-O8-Si9-O10 -56°; O8-Si9-O10-H22 -48°     0.10
3          C1-O2-C3-C4 2°; C5-C6-C7-O8 -101°; C6-C7-O8-Si9 53°; C7-O8-Si9-O10 54°; O8-Si9-O10-H22 68°      0.10
4          C1-O2-C3-C4 -180°; C5-C6-C7-O8 149°; C6-C7-O8-Si9 -171°; C7-O8-Si9-O10 60°; O8-Si9-O10-H22 65°  0.85
5          C1-O2-C3-C4 180°; C5-C6-C7-O8 57°; C6-C7-O8-Si9 -176°; C7-O8-Si9-O10 64°; O8-Si9-O10-H22 69°    1.00

C(#Cc1ccco1)Cc1ccco1

conformer  shape              relative energy (kcal/mol)
1          C1-C8-C9-C10 114°  0.00
2          C1-C8-C9-C10 69°   0.82

CO[C@@H]1CC[C@H]2SCCC[C@H]2O1

conformer  shape                                                                                                                 relative energy (kcal/mol)
1          C1-O2-C3-C4 -174°; O2 on C3 equatorial; S7 on C6 equatorial; C10 on C11 axial; C5 on C6 axial; O12 on C11 equatorial  0.00
2          C1-O2-C3-C4 -171°                                                                                                     1.63
3          C1-O2-C3-C4 -175°                                                                                                     2.02
4          C1-O2-C3-C4 61°; O2 on C3 equatorial; S7 on C6 equatorial; C10 on C11 axial; C5 on C6 axial; O12 on C11 equatorial    2.30
5          C1-O2-C3-C4 -172°                                                                                                     3.01

C[C@@H](CC=O)n1cnc(C(=O)O[C@@H](CN)SC(N)=O)n1

conformer  shape                                                                                        relative energy (kcal/mol)
1          C1-C2-C3-C4 -72°; C2-C3-C4-O5 -3°; C1-C2-N6-C7 -9°; N8-C9-C10-O11 -6°; C9-C10-O12-C13 177°   0.00
2          C1-C2-C3-C4 62°; C2-C3-C4-O5 -2°; C1-C2-N6-C7 -21°; N8-C9-C10-O11 8°; C9-C10-O12-C13 -178°   0.56
3          C1-C2-C3-C4 62°; C2-C3-C4-O5 -2°; C1-C2-N6-C7 -24°; N8-C9-C10-O11 179°; C9-C10-O12-C13 176°  1.03
4          C1-C2-C3-C4 -169°; C2-C3-C4-O5 9°; C1-C2-N6-C7 125°; N8-C9-C10-O11 -2°; C9-C10-O12-C13 180°  1.80
5          C1-C2-C3-C4 -72°; C2-C3-C4-O5 -2°; C1-C2-N6-C7 -9°; N8-C9-C10-O11 170°; C9-C10-O12-C13 179°  2.97